## Deprotonation enthalpies, calculated (gas phase, 298.15 K, ±0.5 kcal/mol)

### C=C(C)C1CC1C=CCC(C)=O

{"ion_formed": "C=C(C)C1CC1C=C[CH-]C(C)=O", "atom": "C", "deprotonation_enthalpy_kcal_per_mol": 352.6}
{"ion_formed": "C=C(C)C1CC1C=CCC([CH2-])=O", "atom": "C", "deprotonation_enthalpy_kcal_per_mol": 363.0}

### C=CC1CC1C(C)=O

{"ion_formed": "C=CC1CC1C([CH2-])=O", "atom": "C", "deprotonation_enthalpy_kcal_per_mol": 364.5}
{"ion_formed": "C=CC1C[C-]1C(C)=O", "atom": "C", "deprotonation_enthalpy_kcal_per_mol": 374.3}